## Conformers, calculated (gas phase, atoms numbered as in the SMILES, hydrogens last, ±0.4 kJ/mol)

### NCc1ccc(C(=O)O)o1

conformer: shape | ΔE (kJ/mol)
- 1: H11-N1-C2-C3 60°; N1-C2-C3-C4 116°; C5-C6-C7-O8 -179°; C6-C7-O9-H17 180° | 0.00
- 2: H11-N1-C2-C3 56°; N1-C2-C3-C4 -116°; C5-C6-C7-O8 -1°; C6-C7-O9-H17 -180° | 0.40
- 3: H11-N1-C2-C3 -71°; N1-C2-C3-C4 -16°; C5-C6-C7-O8 179°; C6-C7-O9-H17 -180° | 2.72
- 4: H11-N1-C2-C3 170°; N1-C2-C3-C4 -15°; C5-C6-C7-O8 1°; C6-C7-O9-H17 -180° | 3.14
- 5: H11-N1-C2-C3 178°; N1-C2-C3-C4 117°; C5-C6-C7-O8 0°; C6-C7-O9-H17 180° | 5.03

### NCc1ccc(Cc2ccccc2)o1

- 1: H15-N1-C2-C3 61°; N1-C2-C3-C4 114°; C5-C6-C7-C8 0°; C6-C7-C8-C9 87° | 0.00
- 2: H15-N1-C2-C3 -60°; N1-C2-C3-C4 -116°; C5-C6-C7-C8 1°; C6-C7-C8-C9 -95° | 0.10
- 3: H15-N1-C2-C3 -60°; N1-C2-C3-C4 -118°; C5-C6-C7-C8 110°; C6-C7-C8-C9 -57° | 0.92
- 4: H15-N1-C2-C3 55°; N1-C2-C3-C4 -113°; C5-C6-C7-C8 -107°; C6-C7-C8-C9 99° | 2.52
- 5: H15-N1-C2-C3 -55°; N1-C2-C3-C4 114°; C5-C6-C7-C8 58°; C6-C7-C8-C9 72° | 6.70

### Nc1ccc(C2CC2)o1

- 1: H10-N1-C2-C3 148°; C4-C5-C6-C7 95° | 0.00
- 2: H10-N1-C2-C3 17°; C4-C5-C6-C7 33° | 5.79

### O=C(O)c1ccc(C2CC2)o1

- 1: O1-C2-O3-H12 0°; O1-C2-C4-C5 -179°; C6-C7-C8-C9 146° | 0.00
- 2: O1-C2-O3-H12 0°; O1-C2-C4-C5 -1°; C6-C7-C8-C9 84° | 4.76
- 3: O1-C2-O3-H12 0°; O1-C2-C4-C5 180°; C6-C7-C8-C9 36° | 6.11
- 4: O1-C2-O3-H12 0°; O1-C2-C4-C5 0°; C6-C7-C8-C9 -34° | 6.36
- 5: O1-C2-O3-H12 -180°; O1-C2-C4-C5 0°; C6-C7-C8-C9 -145° | 9.96

### O=C(O)c1ccc(F)o1

- 1: O1-C2-O3-H10 0°; O1-C2-C4-C5 -179° | 0.00
- 2: O1-C2-O3-H10 -180°; O1-C2-C4-C5 1° | 10.20
- 3: O1-C2-O3-H10 -180°; O1-C2-C4-C5 -180° | 24.80

### O=C(O)c1ccc(O)o1

- 1: O1-C2-O3-H10 0°; O1-C2-C4-C5 -180°; C6-C7-O8-H13 179° | 0.00
- 2: O1-C2-O3-H10 0°; O1-C2-C4-C5 0°; C6-C7-O8-H13 179° | 1.18
- 3: O1-C2-O3-H10 0°; O1-C2-C4-C5 0°; C6-C7-O8-H13 1° | 6.40
- 4: O1-C2-O3-H10 0°; O1-C2-C4-C5 180°; C6-C7-O8-H13 1° | 6.58
- 5: O1-C2-O3-H10 -180°; O1-C2-C4-C5 0°; C6-C7-O8-H13 -179° | 14.40